# Computed isomers (gas phase, 298.15 K, ±1.2 kJ/mol)

## C13H17N7

isomer,ΔH relative to the lowest isomer listed (kJ/mol)
c1cc2c(nn1)[C@H](N[C@@H]1CCCc3n[nH]cc3N1)CN2,4
c1cc2c(nn1)[C@H](N[C@H]1CCCc3n[nH]cc3N1)CN2,0

## C14H16N2S

isomer,ΔH relative to the lowest isomer listed (kJ/mol)
C[C@H](c1csnn1)[C@@H]1CCCc2ccccc21,2
C[C@H](c1csnn1)[C@H]1CCCc2ccccc21,0